Electron affinities of radicals, computed (isolated molecules, 298.15 K, ±0.5 kcal/mol)

radical	anion	electron affinity (kcal/mol)
[S]c1ccc(Br)cc1	[S-]c1ccc(Br)cc1	60.2
[S]c1ccc(Cl)cc1	[S-]c1ccc(Cl)cc1	59.3
[C]#Cc1cccc(O)c1	[C-]#Cc1cccc(O)c1	75.0
C#Cc1cccc([O])c1	C#Cc1cccc([O-])c1	58.4
CSc1cccc([S])c1	CSc1cccc([S-])c1	57.1